Computed geometry and vibrations (gas phase, Å, at the energy minimum)

**CS(=O)(=O)[C@]1(C#C[C@H]2SCC[C@H]2F)CCCNC1, C12H18FNO2S2**

Frequencies (harmonic, cm-1): 14, 32, 44, 60, 75, 102, 115, 151, 178, 194, 198, 231, 257, 262, 271, 311, 332, 354, 381, 387, 404, 452, 458, 473, 505, 520, 532, 555, 613, 620, 666, 704, 756, 771, 797, 816, 850, 866, 892, 901, 931, 945, 971, 974, 976, 987, 991, 1032, 1052, 1062, 1072, 1128, 1160, 1174, 1182, 1184, 1202, 1209, 1215, 1224, 1262, 1305, 1318, 1320, 1347, 1348, 1350, 1356, 1358, 1360, 1381, 1387, 1393, 1400, 1457, 1469, 1476, 1482, 1489, 1491, 1498, 1503, 1523, 2310, 3019, 3035, 3040, 3051, 3060, 3063, 3064, 3082, 3085, 3094, 3097, 3116, 3117, 3118, 3142, 3166, 3184, 3528
Zero-point energy: 774.1 kJ/mol
Entropy at 298.15 K (vibrations below 60 cm^-1 counted as 60): 576.1 J/(mol K)
Rotational constants (GHz): 0.698, 0.191, 0.170

36
CS(=O)(=O)[C@]1(C#C[C@H]2SCC[C@H]2F)CCCNC1
H 3.4045 2.5711 -1.2610
H -1.9379 -2.0000 4.0756
H -2.7579 -3.9019 2.7923
H -0.0014 2.3302 0.4141
C 0.6486 0.7902 -0.9762
C -2.1919 0.9905 -0.8320
H 2.8549 3.6678 -2.5201
O -0.8299 2.0734 -2.7672
H -1.1306 -4.5930 2.6767
C 1.8361 0.5445 -1.9536
H -2.1275 1.9374 -0.3047
O -0.9877 -0.3948 -2.6680
H -3.0901 0.9632 -1.4455
C 0.0312 -2.4140 1.5254
C 0.8907 2.0761 -0.1596
C -1.2188 -2.7860 3.8595
C 0.3044 -1.2847 0.6551
H 1.5113 1.9394 -3.3837
F -2.2629 -1.7758 1.4231
H -2.1639 0.1437 -0.1522
H 2.6747 0.2328 -1.3263
C 1.3778 3.2569 -0.9941
H 0.5699 3.6391 -1.6153
H 1.6880 4.0568 -0.3193
C 0.4799 -0.3517 -0.0888
S 0.3444 -2.0364 3.2979
S -0.8647 0.8630 -1.9903
C -1.6987 -3.6626 2.7099
H 0.6656 -3.2542 1.2412
H 1.6583 1.8120 0.5724
C 2.5451 2.8409 -1.8828
N 2.2435 1.6928 -2.7294
C -1.4223 -2.8827 1.4473
H -1.6022 -3.4412 0.5297
H 1.5866 -0.2846 -2.6131
H -1.0272 -3.3582 4.7630

**CS(=O)(=O)[C@]1(C#Cc2ccnnn2)SC[C@H]2CO[C@]23CCCN[C@@H]31, C15H18N4O3S2**

Frequencies (harmonic, cm-1): 13, 21, 27, 40, 69, 108, 118, 124, 130, 152, 175, 188, 197, 217, 236, 238, 261, 270, 306, 311, 337, 345, 359, 363, 411, 421, 438, 464, 477, 486, 517, 539, 548, 564, 570, 593, 684, 685, 690, 700, 761, 786, 802, 804, 807, 830, 874, 876, 891, 898, 930, 949, 953, 975, 978, 996, 1008, 1011, 1011, 1019, 1056, 1063, 1090, 1093, 1100, 1114, 1122, 1150, 1156, 1163, 1174, 1181, 1190, 1211, 1226, 1283, 1293, 1296, 1298, 1322, 1328, 1332, 1339, 1349, 1357, 1366, 1375, 1380, 1398, 1411, 1416, 1454, 1455, 1463, 1487, 1494, 1510, 1522, 1536, 1561, 1604, 2301, 2949, 2954, 3028, 3039, 3045, 3056, 3062, 3071, 3081, 3094, 3098, 3103, 3140, 3164, 3188, 3198, 3217, 3542
Zero-point energy: 858.9 kJ/mol
Entropy at 298.15 K (vibrations below 60 cm^-1 counted as 60): 637.4 J/(mol K)
Rotational constants (GHz): 0.324, 0.157, 0.130

42
CS(=O)(=O)[C@]1(C#Cc2ccnnn2)SC[C@H]2CO[C@]23CCCN[C@@H]31
H 0.5958 1.3304 3.0894
N 2.0885 -2.8468 -3.2710
C 1.6896 -1.0814 -5.2451
C 0.1993 -0.8627 0.7899
H 2.2445 1.7151 2.5470
H -1.6890 -0.5467 2.5643
H 0.5179 3.1546 1.4661
C 1.0347 -1.4678 -1.6617
H -2.3595 2.0876 -0.5483
O 0.2221 1.5886 -0.9056
H -3.2581 1.0894 3.0109
C 1.2736 1.3216 2.2414
H -3.4224 3.0725 1.4433
O -0.7455 -2.3460 2.8257
H 0.7226 0.1880 -3.7746
H -3.5134 0.6231 1.3237
H 0.4606 -4.5403 1.6246
H 2.2379 1.3980 -0.3288
N -1.5534 0.3408 2.1000
C 0.6403 -1.1529 -0.5655
H 1.6938 -3.2595 1.7733
H -1.3937 3.4679 -0.0408
C 1.2273 -0.7414 -3.9920
H -1.6720 -0.2067 0.0373
C -0.9545 0.1703 0.7835
C -2.4998 2.5051 1.5665
H 1.0614 -3.7173 0.1495
C -2.8026 1.0892 2.0221
S -0.4900 -2.4666 1.4181
H 1.5720 -0.4314 -6.1003
C 1.4094 2.1043 -0.2583
C -1.7238 2.4707 0.2552
C 1.4573 -1.6885 -3.0040
H 1.6984 3.0698 -0.6710
S 1.6490 -0.3944 1.7985
H -1.9055 3.0022 2.3365
C 0.7056 2.1434 1.1042
N 2.5030 -3.0961 -4.4984
C -0.5072 1.5700 0.3429
O -1.5649 -2.8087 0.5344
N 2.3152 -2.2380 -5.4879
C 0.8357 -3.6093 1.2052

**CS(=O)(=O)[C@]1(C#Cc2ccnnn2)SC[C@H]2CO[C@@]23CCCN[C@H]31, C15H18N4O3S2**

Frequencies (harmonic, cm-1): 8, 22, 28, 55, 63, 87, 120, 124, 136, 151, 161, 171, 201, 207, 218, 243, 252, 272, 280, 296, 314, 335, 348, 358, 385, 420, 429, 464, 482, 489, 506, 527, 542, 556, 564, 603, 672, 686, 694, 722, 743, 765, 794, 801, 815, 822, 867, 870, 889, 909, 916, 946, 947, 974, 977, 978, 985, 1008, 1009, 1014, 1030, 1063, 1090, 1093, 1101, 1113, 1130, 1139, 1156, 1162, 1174, 1178, 1203, 1232, 1253, 1260, 1274, 1297, 1306, 1322, 1329, 1337, 1343, 1347, 1362, 1366, 1375, 1390, 1411, 1418, 1444, 1450, 1468, 1481, 1486, 1496, 1505, 1522, 1530, 1563, 1603, 2297, 2999, 3009, 3038, 3055, 3064, 3065, 3070, 3097, 3103, 3108, 3119, 3128, 3133, 3174, 3195, 3199, 3219, 3541
Zero-point energy: 859.1 kJ/mol
Entropy at 298.15 K (vibrations below 60 cm^-1 counted as 60): 644.9 J/(mol K)
Rotational constants (GHz): 0.354, 0.141, 0.123

42
CS(=O)(=O)[C@]1(C#Cc2ccnnn2)SC[C@H]2CO[C@@]23CCCN[C@H]31
N 0.9416 1.1997 0.8474
H 2.1472 3.5941 -1.1402
C 1.6416 -0.4263 -2.4965
C 1.2378 0.1258 -0.0818
H 0.0051 0.1392 -3.7961
C -1.0908 -0.4634 0.6819
C 2.8908 0.2947 -3.0044
C -2.0073 -0.2587 1.4408
H -3.8500 -0.1325 5.6493
C 0.3413 -0.6988 -3.1865
H -1.3295 -3.5310 -0.7679
C -0.9332 -3.5054 0.2416
N -4.1939 0.4843 1.9605
O 3.0334 0.9116 -1.6952
N -5.0358 0.5163 4.1124
S -0.9252 -0.8976 -1.8693
N -5.1670 0.7362 2.8131
C -3.0231 -0.0071 2.4101
H 1.9754 -1.3383 -2.0057
H 1.0572 0.8744 1.7974
H -1.8821 -0.6584 4.1252
H -1.6549 -3.1118 0.9493
H 0.5005 3.7154 -0.5276
C -0.0347 -0.8214 -0.2504
S 0.5214 -2.5059 0.2692
C 1.3198 3.0244 -0.7205
O 1.4268 -3.0130 -0.7222
H -0.5859 -4.4896 0.5487
H 1.0119 2.2849 -2.7464
H 2.8390 2.1172 0.5214
C 0.8489 1.9540 -1.7202
H 2.0686 -0.5083 0.2490
H 0.3571 -1.6076 -3.7829
C 1.6115 0.6715 -1.4464
H -0.2178 1.7698 -1.5948
H 2.7075 1.0474 -3.7744
H 3.7544 -0.3121 -3.2627
C -2.8164 -0.2617 3.7581
C 1.7763 2.3755 0.5876
H 1.6513 3.0653 1.4199
O 0.9661 -2.3780 1.6285
C -3.8852 0.0251 4.5807

**CS(=O)(=O)[C@]1(C#Cc2ccnnn2)SC[C@@H]2CO[C@]23CCCN[C@H]31, C15H18N4O3S2**

Frequencies (harmonic, cm-1): 5, 22, 28, 71, 78, 90, 111, 117, 142, 147, 177, 195, 201, 209, 248, 255, 269, 283, 299, 320, 329, 330, 336, 357, 403, 430, 449, 472, 486, 488, 518, 522, 539, 566, 571, 593, 665, 679, 685, 731, 740, 760, 802, 809, 822, 847, 871, 879, 888, 902, 924, 946, 951, 957, 978, 985, 993, 996, 1010, 1012, 1037, 1054, 1070, 1076, 1094, 1125, 1134, 1151, 1152, 1170, 1180, 1199, 1208, 1226, 1247, 1267, 1287, 1296, 1300, 1315, 1332, 1342, 1355, 1366, 1377, 1379, 1391, 1400, 1411, 1446, 1449, 1470, 1477, 1481, 1490, 1500, 1503, 1508, 1532, 1563, 1604, 2289, 3039, 3042, 3052, 3057, 3058, 3060, 3066, 3076, 3093, 3099, 3110, 3134, 3142, 3166, 3187, 3201, 3222, 3464
Zero-point energy: 861.4 kJ/mol
Entropy at 298.15 K (vibrations below 60 cm^-1 counted as 60): 636.6 J/(mol K)
Rotational constants (GHz): 0.293, 0.156, 0.133

42
CS(=O)(=O)[C@]1(C#Cc2ccnnn2)SC[C@@H]2CO[C@]23CCCN[C@H]31
C 1.2588 0.1653 0.4971
H 1.3160 -0.7557 3.0573
H -3.3329 1.4909 -0.7295
H 0.4932 0.8371 -1.5358
S 0.1848 2.7147 0.2447
C -3.6296 -0.6793 -0.6993
C -0.7574 0.3052 -3.0445
H 4.7863 0.2904 0.8474
N -1.6358 -1.0031 0.8495
C -3.0028 0.6069 -1.2794
H -1.9799 1.0055 0.8157
C 5.7796 -1.4687 0.0676
H -1.6037 0.5731 -3.6770
H -3.3076 0.7228 -2.3194
O 1.1248 2.0121 2.9912
C -1.2662 0.3152 0.3618
H 0.3064 3.2784 -2.0720
N 5.6500 -2.6597 -0.5238
C -0.4248 2.6981 -1.5145
N 4.4414 -3.1037 -0.8329
H -3.5238 -0.4129 1.4534
C 4.6946 -0.6734 0.3703
C -0.4616 1.2430 -1.8689
O -1.3186 1.5575 2.9905
C 0.0698 0.9287 0.8156
H 0.2167 -0.3034 4.3942
H -0.4475 -1.1075 2.9254
C 0.3122 -0.4378 3.3183
C 3.4605 -1.1992 0.0171
H -4.7142 -0.5743 -0.6478
H -3.4131 -1.4884 -1.3966
O -1.1494 -0.6911 -2.0452
H 0.0843 -0.0336 -3.6411
C -3.1042 -1.0744 0.6927
H -1.2025 -1.6981 0.2464
N 3.3540 -2.4040 -0.5760
C 2.2486 -0.4898 0.2684
H 6.7938 -1.1711 0.2923
C -1.4955 0.4201 -1.1384
H -3.4254 -2.0881 0.9278
S 0.0178 1.1679 2.6549
H -1.3972 3.1846 -1.5576

**CS(=O)(=O)[C@]1(C#Cc2ccnnn2)SC[C@@H]2CO[C@]23CCCN[C@@H]31, C15H18N4O3S2**

Frequencies (harmonic, cm-1): 17, 22, 28, 59, 94, 105, 120, 138, 148, 157, 167, 188, 195, 214, 220, 246, 261, 264, 282, 301, 331, 334, 342, 365, 381, 400, 443, 481, 484, 507, 514, 522, 547, 564, 574, 615, 655, 686, 698, 709, 762, 769, 790, 801, 810, 834, 871, 892, 900, 914, 940, 952, 964, 977, 981, 988, 992, 1008, 1010, 1020, 1035, 1059, 1081, 1094, 1101, 1106, 1133, 1138, 1156, 1161, 1170, 1178, 1202, 1226, 1250, 1259, 1268, 1295, 1307, 1314, 1326, 1332, 1341, 1343, 1360, 1369, 1373, 1386, 1412, 1415, 1434, 1448, 1475, 1484, 1488, 1496, 1504, 1521, 1530, 1563, 1605, 2297, 2988, 3000, 3044, 3057, 3059, 3065, 3070, 3098, 3101, 3106, 3121, 3132, 3136, 3166, 3191, 3201, 3222, 3539
Zero-point energy: 860.6 kJ/mol
Entropy at 298.15 K (vibrations below 60 cm^-1 counted as 60): 635.8 J/(mol K)
Rotational constants (GHz): 0.326, 0.151, 0.123

42
CS(=O)(=O)[C@]1(C#Cc2ccnnn2)SC[C@@H]2CO[C@]23CCCN[C@@H]31
H 0.6407 -3.4582 1.3700
C 0.3737 -3.0081 -1.2607
N -1.5886 1.4086 -4.0475
O -1.5599 2.7472 1.5142
S -1.7701 -0.4830 1.2701
C 0.9332 -2.4179 1.5136
C -1.9649 3.5234 -3.0094
H -1.2285 1.0166 3.6022
H 0.2931 -3.9913 -0.7933
H 3.7253 -0.6412 2.3079
C 2.9656 -0.9571 1.5959
N -2.3790 3.1634 -5.3247
H 0.5453 0.7371 3.4298
H 0.3357 -3.0954 -2.3428
C 0.7762 -1.6435 0.2143
S -0.3266 2.0445 1.6880
H 2.4329 -2.4621 3.0566
H -2.6390 -1.9614 -0.4367
C -1.1325 1.5947 -1.7378
O 1.5711 -2.3102 -0.8154
H 1.4701 0.2547 -0.4684
H -2.6998 4.9750 -4.4274
H -0.0801 2.3465 3.9384
C 2.3914 -2.3221 1.9769
O 0.9117 2.7010 1.3764
H 2.9884 -3.1067 1.5158
H -1.9537 4.1552 -2.1344
H -0.5561 -1.1180 -1.3554
H 3.4384 -1.0166 0.6081
H -1.7752 -2.8303 0.8552
C -1.5701 2.1949 -2.9545
C -1.7451 -1.9755 0.1812
C -0.3856 0.5480 0.5930
H 0.2741 -1.9867 2.2654
C -0.2676 1.4513 3.3476
H 2.2651 0.9713 1.5812
C -0.4715 -1.9074 -0.6113
C 1.0274 -0.1539 0.4480
C -0.7928 1.1130 -0.6842
N 1.8858 0.0342 1.6082
N -1.9901 1.9045 -5.2016
C -2.3685 3.9615 -4.2525

**CS(=O)(=O)[C@]1(C#Cc2cnco2)CNCO[C@H]1N[C@@H]1CCCN1, C14H20N4O4S**

Frequencies (harmonic, cm-1): 10, 22, 30, 44, 47, 60, 68, 89, 108, 133, 145, 155, 177, 189, 212, 226, 240, 264, 272, 292, 326, 344, 347, 400, 428, 456, 475, 501, 517, 542, 547, 581, 595, 625, 643, 650, 664, 721, 760, 767, 792, 800, 842, 848, 853, 868, 890, 913, 934, 940, 963, 969, 978, 982, 987, 997, 1001, 1013, 1038, 1057, 1068, 1106, 1120, 1139, 1154, 1159, 1161, 1174, 1187, 1202, 1216, 1242, 1249, 1253, 1259, 1271, 1299, 1303, 1313, 1330, 1341, 1344, 1352, 1358, 1361, 1371, 1384, 1396, 1420, 1428, 1444, 1452, 1466, 1492, 1497, 1512, 1519, 1524, 1526, 1533, 1534, 1619, 2294, 2943, 2963, 3035, 3038, 3064, 3064, 3076, 3078, 3098, 3102, 3110, 3130, 3135, 3171, 3188, 3282, 3286, 3502, 3545, 3549
Zero-point energy: 921.5 kJ/mol
Entropy at 298.15 K (vibrations below 60 cm^-1 counted as 60): 653.3 J/(mol K)
Rotational constants (GHz): 0.243, 0.185, 0.135

43
CS(=O)(=O)[C@]1(C#Cc2cnco2)CNCO[C@H]1N[C@@H]1CCCN1
C -0.7960 -0.5745 1.4990
C 0.5814 -1.0251 1.5009
H -1.4849 -0.7344 3.5706
H 5.4638 -3.2428 0.0676
C 0.1671 1.8532 -4.0653
C -1.7600 2.1524 1.9432
H -0.9713 3.4797 -3.1875
C 3.0761 -1.8163 1.5536
C 0.0216 3.0226 -3.0787
C -1.4115 -2.7965 -0.2010
H -1.6904 1.3790 -1.8549
H 4.0335 -1.2808 3.4510
C -0.6111 1.1618 -1.8676
H 0.6330 0.1889 -0.5996
S -1.8945 -2.0180 1.3028
O -1.6246 -2.9192 2.3831
H -1.0210 0.0273 -3.6790
H 0.7689 3.7993 -3.2260
N -0.3636 0.2298 -0.7875
H 0.6414 -0.0518 -3.1069
O -3.2219 -1.4830 1.1456
C 1.7330 -1.3934 1.5208
H -1.2334 2.8823 2.5555
H -0.3908 -3.1519 -0.0949
O 3.5864 -2.4675 0.4557
H -1.4953 -2.0830 -1.0143
C -1.1777 0.0517 2.8845
O -0.8002 1.7686 0.9475
C -1.0942 0.4870 0.4020
C -0.2144 0.6093 -3.2378
H -3.0466 0.6241 2.3623
H -2.1616 0.4418 0.1657
N 5.2156 -2.3176 1.9685
H -2.6259 2.6224 1.4717
N -2.2131 1.0482 2.7468
H 1.1938 1.7793 -4.4158
N 0.1920 2.3746 -1.7846
H -0.2810 0.5220 3.2844
H -0.4714 1.9860 -4.9357
H -2.1017 -3.6293 -0.3182
H -0.0846 2.9464 -0.9978
C 4.8651 -2.7265 0.7961
C 4.0701 -1.7263 2.4741